Computed electron affinities of radicals (gas phase, 298.15 K, machine-learned potential, ±2 kJ/mol)

| radical | anion | electron affinity (kJ/mol) |
| --- | --- | --- |
| COC(=O)[C]1C=CCC1 | COC(=O)[C-]1C=CCC1 | 127 |